Calculated bond lengths and angles (gas phase, atoms numbered as in the SMILES, hydrogens last):

**C=C(Cl)CO/C=C\C1CCC1**

| bond | length (Å) |
| --- | --- |
| C1=C2 | 1.326 |
| C2-Cl3 | 1.736 |
| C2-C4 | 1.501 |
| C4-O5 | 1.408 |
| O5-C6 | 1.368 |
| C6=C7 | 1.333 |
| C7-C8 | 1.485 |
| C8-C9 | 1.551 |
| C9-C10 | 1.543 |
| C10-C11 | 1.543 |
| C11-C8 | 1.551 |

| angle | value (degrees) |
| --- | --- |
| C1-C2-Cl3 | 121.6 |
| C1-C2-C4 | 126.3 |
| Cl3-C2-C4 | 112.2 |
| C2-C4-O5 | 112.4 |
| C4-O5-C6 | 114.6 |
| O5-C6-C7 | 121.9 |
| C6-C7-C8 | 125.3 |
| C7-C8-C9 | 118.8 |
| C7-C8-C11 | 119.0 |
| C9-C8-C11 | 87.4 |
| C8-C9-C10 | 88.3 |
| C9-C10-C11 | 87.9 |
| C10-C11-C8 | 88.3 |

**C=C(Cl)CO/C=C/[C@@H]1CO1**

| bond | length (Å) |
| --- | --- |
| C1=C2 | 1.325 |
| C2-Cl3 | 1.736 |
| C2-C4 | 1.502 |
| C4-O5 | 1.411 |
| O5-C6 | 1.358 |
| C6=C7 | 1.335 |
| C7-C8 | 1.470 |
| C8-C9 | 1.463 |
| C9-O10 | 1.428 |
| O10-C8 | 1.437 |

| angle | value (degrees) |
| --- | --- |
| C1-C2-Cl3 | 121.6 |
| C1-C2-C4 | 126.7 |
| Cl3-C2-C4 | 111.6 |
| C2-C4-O5 | 113.3 |
| C4-O5-C6 | 116.9 |
| O5-C6-C7 | 128.1 |
| C6-C7-C8 | 120.4 |
| C7-C8-C9 | 121.5 |
| C7-C8-O10 | 116.3 |
| C9-C8-O10 | 59.0 |
| C8-C9-O10 | 59.6 |
| C9-O10-C8 | 61.4 |

**C=C(Cl)CO/C=C\[C@@H]1CO1**

| bond | length (Å) |
| --- | --- |
| C1=C2 | 1.326 |
| C2-Cl3 | 1.736 |
| C2-C4 | 1.501 |
| C4-O5 | 1.411 |
| O5-C6 | 1.364 |
| C6=C7 | 1.333 |
| C7-C8 | 1.470 |
| C8-C9 | 1.464 |
| C9-O10 | 1.426 |
| O10-C8 | 1.440 |

| angle | value (degrees) |
| --- | --- |
| C1-C2-Cl3 | 121.6 |
| C1-C2-C4 | 126.4 |
| Cl3-C2-C4 | 111.9 |
| C2-C4-O5 | 112.5 |
| C4-O5-C6 | 114.5 |
| O5-C6-C7 | 121.8 |
| C6-C7-C8 | 123.8 |
| C7-C8-C9 | 121.0 |
| C7-C8-O10 | 115.5 |
| C9-C8-O10 | 58.8 |
| C8-C9-O10 | 59.8 |
| C9-O10-C8 | 61.5 |